A distorted molecule: calculated positions (nm) and forces (kJ/mol/nm, ±9); atoms in the order of the SMILES, hydrogens last

# C=C[C@H](S/C=C\O)N(C)C

Energy above the relaxed shape: 434.2 kJ/mol

23
positions, forces
C 0.1198 -0.1520 0.1921 8654 -5621 10562
C 0.0512 -0.1199 0.1049 -9883 4922 -13309
C -0.0041 0.0241 0.0855 920 -961 272
S -0.1847 0.0191 0.1157 169 1067 665
C -0.2518 -0.1062 0.0154 2356 613 -2447
C -0.2184 -0.1372 -0.1158 254 2638 3665
O -0.1308 -0.0787 -0.1976 -968 -1086 -841
N 0.0234 0.0786 -0.0468 2952 2007 -1562
C 0.0094 0.2385 -0.0514 -7373 -10015 2338
C 0.1745 0.0577 -0.0865 -825 2951 2939
H 0.1539 -0.0944 0.2679 758 2267 2063
H 0.1563 -0.2498 0.2096 129 -1135 -324
H 0.0194 -0.1897 0.0242 108 524 609
H 0.0494 0.0865 0.1617 -930 -262 -83
H -0.3162 -0.1691 0.0677 -1044 -911 487
H -0.2786 -0.2134 -0.1447 -1007 -2253 -1973
H -0.0916 0.0012 -0.1591 591 282 840
H 0.0190 0.2584 -0.1397 1471 2722 -9051
H 0.0519 0.2775 0.0179 5976 4592 7331
H -0.0933 0.2420 -0.0210 -920 614 -308
H 0.2020 -0.0417 -0.0889 366 -1992 263
H 0.2426 0.1196 -0.0113 -1217 -1452 -1019
H 0.2014 0.1011 -0.1792 -534 491 -1119